Tautomers, computed (isolated molecules, 298.15 K, machine-learned potential, ±0.4 kcal/mol)

{"tautomer_a": "C=CCCCCC(C)=O", "tautomer_b": "C=CCCCCC(=C)O", "delta_h_a_to_b_kcal_per_mol": 12.1, "delta_g_a_to_b_kcal_per_mol": 13.1}
{"tautomer_a": "C=CCCCCC(C)=O", "tautomer_b": "C=CCCCC=C(C)O", "delta_h_a_to_b_kcal_per_mol": 10.6, "delta_g_a_to_b_kcal_per_mol": 11.2}
{"tautomer_a": "O=C(O)CCC(=O)S", "tautomer_b": "O=C(S)CC=C(O)O", "delta_h_a_to_b_kcal_per_mol": 23.6, "delta_g_a_to_b_kcal_per_mol": 24.2}
{"tautomer_a": "O=C(O)CCC(=O)S", "tautomer_b": "O=C(O)CC=C(O)S", "delta_h_a_to_b_kcal_per_mol": 18.0, "delta_g_a_to_b_kcal_per_mol": 18.3}
{"tautomer_a": "O=C(O)CCC(=O)S", "tautomer_b": "OC(O)=CC=C(O)S", "delta_h_a_to_b_kcal_per_mol": 38.1, "delta_g_a_to_b_kcal_per_mol": 37.5}
{"tautomer_a": "O=C(O)CCC(=O)S", "tautomer_b": "OC(=S)CC=C(O)O", "delta_h_a_to_b_kcal_per_mol": 29.1, "delta_g_a_to_b_kcal_per_mol": 29.8}
{"tautomer_a": "O=CCC(S)CF", "tautomer_b": "OC=CC(S)CF", "delta_h_a_to_b_kcal_per_mol": 9.0, "delta_g_a_to_b_kcal_per_mol": 8.5}